Calculated conformers (gas phase, atoms numbered as in the SMILES, hydrogens last, from a machine-learned potential, ±0.1 kcal/mol):

CC(C)(C)CC(=O)Cl

conformer,shape,ΔE (kcal/mol)
1,C1-C2-C5-C6 61°; C2-C5-C6-O7 0°,0.00
2,C1-C2-C5-C6 63°; C2-C5-C6-O7 -79°,0.59

O=CCOc1cccc(C=O)c1

conformer,shape,ΔE (kcal/mol)
1,O1-C2-C3-O4 -179°; C2-C3-O4-C5 -180°; C3-O4-C5-C6 180°; C8-C9-C10-O11 -180°,0.00
2,O1-C2-C3-O4 172°; C2-C3-O4-C5 -73°; C3-O4-C5-C6 180°; C8-C9-C10-O11 179°,0.39
3,O1-C2-C3-O4 180°; C2-C3-O4-C5 179°; C3-O4-C5-C6 1°; C8-C9-C10-O11 0°,0.84
4,O1-C2-C3-O4 162°; C2-C3-O4-C5 -72°; C3-O4-C5-C6 1°; C8-C9-C10-O11 -180°,0.94
5,O1-C2-C3-O4 3°; C2-C3-O4-C5 -77°; C3-O4-C5-C6 3°; C8-C9-C10-O11 -179°,1.98

CC(C)[C@@H]1CCCCC[C@@H]1/C=N\O

conformer,shape,ΔE (kcal/mol)
1,C1-C2-C4-C5 -64°; C9-C10-C11-N12 95°; C11-N12-O13-H34 179°,0.00
2,C1-C2-C4-C5 79°; C9-C10-C11-N12 78°; C11-N12-O13-H34 178°,0.55
3,C1-C2-C4-C5 -55°; C9-C10-C11-N12 77°; C11-N12-O13-H34 178°,0.90
4,C1-C2-C4-C5 -176°; C9-C10-C11-N12 101°; C11-N12-O13-H34 -180°,1.43

CC(C)[C@@H]1CCCCC[C@H]1/C=N/O

conformer,shape,ΔE (kcal/mol)
1,C1-C2-C4-C5 -73°; C9-C10-C11-N12 -119°; C11-N12-O13-H34 -180°,0.00
2,C1-C2-C4-C5 50°; C9-C10-C11-N12 117°; C11-N12-O13-H34 -179°,0.19
3,C1-C2-C4-C5 -67°; C9-C10-C11-N12 -110°; C11-N12-O13-H34 180°,0.85
4,C1-C2-C4-C5 -71°; C9-C10-C11-N12 -114°; C11-N12-O13-H34 180°,1.57

N#C/C=C/C(=O)OCC(F)F

conformer,shape,ΔE (kcal/mol)
1,C3-C4-C5-O6 1°; C4-C5-O7-C8 178°; C5-O7-C8-C9 79°; O7-C8-C9-F10 178°,0.00
2,C3-C4-C5-O6 0°; C4-C5-O7-C8 179°; C5-O7-C8-C9 -179°; O7-C8-C9-F10 -175°,0.32
3,C3-C4-C5-O6 -178°; C4-C5-O7-C8 178°; C5-O7-C8-C9 80°; O7-C8-C9-F10 60°,0.64
4,C3-C4-C5-O6 -177°; C4-C5-O7-C8 -179°; C5-O7-C8-C9 -180°; O7-C8-C9-F10 176°,1.02

N#C/C=C\C(=O)OCC(F)F

conformer,shape,ΔE (kcal/mol)
1,C3-C4-C5-O6 -165°; C4-C5-O7-C8 -178°; C5-O7-C8-C9 -173°; O7-C8-C9-F10 -173°,0.00
2,C3-C4-C5-O6 3°; C4-C5-O7-C8 -179°; C5-O7-C8-C9 -79°; O7-C8-C9-F10 -60°,0.03
3,C3-C4-C5-O6 -166°; C4-C5-O7-C8 -172°; C5-O7-C8-C9 111°; O7-C8-C9-F10 175°,0.30
4,C3-C4-C5-O6 -2°; C4-C5-O7-C8 179°; C5-O7-C8-C9 180°; O7-C8-C9-F10 -175°,0.48
5,C3-C4-C5-O6 -175°; C4-C5-O7-C8 177°; C5-O7-C8-C9 -101°; O7-C8-C9-F10 57°,1.61